Distorted molecules: calculated positions (Å) and forces (eV/Å, ±0.009); atoms in the order of the SMILES, hydrogens last

COC/C=C\[C@@H](C=O)Oc1ccccc1

Energy above the relaxed shape: 3.424 eV

C1: at (-2.307, 0.875, 3.059); force (-4.796, 0.284, 2.248)
O2: at (-1.179, 1.092, 2.407); force (1.445, 1.038, -2.169)
C3: at (-1.444, 1.934, 1.316); force (2.086, 2.022, -1.651)
C4: at (-0.083, 2.260, 0.677); force (-4.185, -0.401, 2.514)
C5: at (0.361, 1.872, -0.429); force (-0.136, -5.632, -5.975)
C6: at (-0.318, 0.714, -1.322); force (-2.751, 2.453, -1.068)
C7: at (-1.043, 1.499, -2.491); force (-5.293, 2.052, 7.291)
O8: at (-2.080, 2.175, -2.101); force (3.955, -2.307, -2.556)
O9: at (0.497, -0.114, -2.096); force (0.863, -0.530, 2.190)
C10: at (1.097, -1.055, -1.292); force (1.853, -3.146, -1.619)
C11: at (1.921, -2.020, -2.081); force (-2.815, 4.432, 1.467)
C12: at (2.568, -2.965, -1.415); force (2.010, -2.954, -2.973)
C13: at (2.304, -3.177, -0.139); force (0.657, 0.326, 6.590)
C14: at (1.606, -2.275, 0.751); force (0.574, -0.895, -6.785)
C15: at (0.900, -1.274, 0.094); force (0.060, 0.955, -0.776)
H16: at (-2.844, 1.851, 3.371); force (1.143, -1.027, 0.166)
H17: at (-2.095, 0.243, 3.927); force (-0.308, 0.198, -0.135)
H18: at (-3.175, 0.453, 2.464); force (1.191, -0.330, 0.145)
H19: at (-1.976, 2.945, 1.508); force (0.816, -1.584, 0.578)
H20: at (-1.986, 1.542, 0.472); force (-0.881, -0.994, 0.285)
H21: at (0.488, 2.950, 1.073); force (2.457, 3.546, 2.704)
H22: at (1.219, 2.084, -0.998); force (1.442, 1.079, 0.256)
H23: at (-1.131, 0.129, -0.748); force (1.332, 0.811, -0.939)
H24: at (-0.685, 1.415, -3.439); force (0.867, -0.013, -2.955)
H25: at (1.971, -1.863, -3.117); force (0.183, 0.211, -1.148)
H26: at (3.220, -3.702, -1.977); force (-0.840, 1.011, 0.753)
H27: at (2.868, -3.908, 0.443); force (-0.178, -0.332, -0.560)
H28: at (1.418, -2.620, 1.663); force (-0.626, -0.698, 3.832)
H29: at (0.215, -0.664, 0.640); force (-0.125, 0.425, 0.288)

NCCC(=O)[C@@H](O)c1ccc(N)cc1

Energy above the relaxed shape: 1.025 eV

N1: at (-2.275, -3.509, -0.945); force (-0.029, -0.015, 0.026)
C2: at (-2.567, -2.154, -0.481); force (0.001, -0.010, 0.024)
C3: at (-1.282, -1.455, -0.079); force (-0.010, -0.012, -0.024)
C4: at (-0.341, -1.267, -1.238); force (0.010, 0.008, 0.030)
O5: at (-0.684, -1.418, -2.394); force (-0.009, -0.009, -0.033)
C6: at (1.105, -0.868, -0.941); force (-0.012, -0.018, 0.000)
O7: at (1.798, -0.704, -2.148); force (-0.012, 0.000, -0.026)
C8: at (1.144, 0.380, -0.096); force (0.035, -0.085, 0.148)
C9: at (0.879, 1.623, -0.667); force (-0.009, 0.207, -0.099)
C10: at (0.858, 2.771, 0.109); force (0.133, -0.921, -0.713)
C11: at (1.106, 2.705, 1.484); force (-0.186, -1.637, -2.934)
N12: at (0.922, 3.863, 2.104); force (1.938, -0.534, 8.920)
C13: at (1.374, 1.462, 2.057); force (0.039, 0.383, 0.331)
C14: at (1.395, 0.317, 1.271); force (-0.020, -0.020, -0.213)
H15: at (-3.127, -4.050, -1.002); force (0.023, 0.016, -0.009)
H16: at (-1.893, -3.466, -1.880); force (0.003, 0.003, -0.016)
H17: at (-3.210, -2.226, 0.396); force (0.013, 0.004, -0.012)
H18: at (-3.087, -1.544, -1.225); force (-0.011, 0.008, -0.004)
H19: at (-1.484, -0.465, 0.336); force (0.002, 0.007, 0.003)
H20: at (-0.766, -2.022, 0.699); force (0.008, -0.002, 0.008)
H21: at (1.538, -1.693, -0.362); force (-0.005, -0.002, 0.002)
H22: at (1.176, -0.968, -2.841); force (0.021, 0.004, 0.017)
H23: at (0.702, 1.690, -1.732); force (0.003, -0.022, -0.019)
H24: at (0.651, 3.730, -0.348); force (-0.028, -0.014, 0.032)
H25: at (1.206, 4.710, 1.777); force (0.812, 2.310, -2.068)
H26: at (1.564, 3.807, 3.125); force (-2.718, 0.321, -3.425)
H27: at (1.573, 1.395, 3.119); force (0.001, 0.012, 0.035)
H28: at (1.618, -0.638, 1.731); force (0.005, 0.020, 0.014)

c1csc(-c2ccon2)c1

Energy above the relaxed shape: 0.230 eV

C1: at (1.574, -0.131, -2.121); force (0.779, -0.348, -0.224)
C2: at (1.204, -1.433, -2.330); force (-0.764, -0.096, 0.034)
S3: at (0.006, -1.912, -1.179); force (0.378, -0.033, -0.063)
C4: at (0.114, -0.414, -0.351); force (0.146, 0.705, -0.171)
C5: at (-0.692, -0.111, 0.833); force (1.638, 0.835, -1.595)
C6: at (-0.721, 1.078, 1.596); force (1.277, 2.408, -0.661)
C7: at (-1.650, 0.818, 2.516); force (-0.842, 0.973, 2.192)
O8: at (-2.137, -0.409, 2.392); force (-0.015, -0.644, -0.636)
N9: at (-1.507, -0.984, 1.262); force (-1.775, -1.720, 1.350)
C10: at (0.989, 0.454, -0.983); force (-0.667, -0.919, 0.343)
H11: at (2.340, 0.349, -2.700); force (0.033, 0.155, -0.224)
H12: at (1.471, -2.125, -3.131); force (0.001, 0.410, 0.376)
H13: at (-0.179, 2.055, 1.427); force (-0.736, -1.596, 0.287)
H14: at (-2.046, 1.388, 3.391); force (0.463, -0.546, -1.109)
H15: at (1.196, 1.437, -0.625); force (0.085, 0.419, 0.103)